Bond strengths (computed, isolated molecules, 298.15 K, ±1.8 kJ/mol):

ONC1CCCCCC1

| bond | radicals formed | bond dissociation enthalpy (kJ/mol) |
| --- | --- | --- |
| N-O | [OH] + [NH]C1CCCCCC1 | 267 |
| C-N | [NH]O + [CH]1CCCCCC1 | 288 |
| O-H | [O]NC1CCCCCC1 + [H] | 314 |
| N-H | O[N]C1CCCCCC1 + [H] | 342 |
| C-H | ON[C]1CCCCCC1 + [H] | 386 |
| C-H | ONC1[CH]CCCCC1 + [H] | 406 |
| C-H | ONC1C[CH]CCCC1 + [H] | 405 |
| C-H | ONC1CC[CH]CCC1 + [H] | 404 |

C=CC(Cl)S(C)=O

| bond | radicals formed | bond dissociation enthalpy (kJ/mol) |
| --- | --- | --- |
| C-C | [CH]=C + CS(=O)[CH]Cl | 415 |
| C-Cl | C=C[CH]S(C)=O + [Cl] | 286 |
| C-S | C=C[CH]Cl + C[S]=O | 154 |
| C-S | C=CC(Cl)[S]=O + [CH3] | 232 |
| C-H | [CH]=CC(Cl)S(C)=O + [H] | 469 |
| C-H | C=[C]C(Cl)S(C)=O + [H] | 458 |
| C-H | C=C[C](Cl)S(C)=O + [H] | 348 |
| C-H | [CH2]S(=O)C(Cl)C=C + [H] | 426 |

Brc1cc[nH]n1

| bond | radicals formed | bond dissociation enthalpy (kJ/mol) |
| --- | --- | --- |
| C-Br | [Br] + [c]1cc[nH]n1 | 354 |
| C-H | Brc1[c]c[nH]n1 + [H] | 511 |
| C-H | Brc1c[c][nH]n1 + [H] | 500 |
| N-H | BrC1=N[N]C=C1 + [H] | 442 |